Deprotonation enthalpies (computed, isolated molecules, 298.15 K, machine-learned potential, ±2 kJ/mol)

O=C(O)C(=O)CB(O)O:

ion formed: atom; deprotonation enthalpy (kJ/mol)
O=C([O-])C(=O)CB(O)O: O; 1351.4
O=C(O)C(=O)[CH-]B(O)O: C; 1371.5
O=C(O)C(=O)CB([O-])O: O; 1440.6

O=C(O)C(=O)CC1CC1:

O=C([O-])C(=O)CC1CC1: O; 1401.7
O=C(O)C(=O)[CH-]C1CC1: C; 1413.8